# Computed tautomeric equilibria (gas phase, 298.15 K, from a machine-learned potential, ±0.4 kcal/mol)

tautomer A: tautomer B | ΔH (A to B) (kcal/mol) | ΔG (A to B) (kcal/mol)
- C=CC(C=O)C(=C)C: C=CC(=CO)C(=C)C | -0.1 | 1.0